## Conformers, calculated (isolated molecules, atoms numbered as in the SMILES, hydrogens last, ±0.004 eV)

### C=C(/C=C/CO)c1ccco1

conformer	shape	relative energy (eV)
1	C1-C2-C3-C4 -162°; C3-C4-C5-O6 120°; C4-C5-O6-H18 -58°; C1-C2-C7-C8 -154°	0.000
2	C1-C2-C3-C4 38°; C3-C4-C5-O6 -122°; C4-C5-O6-H18 54°; C1-C2-C7-C8 -174°	0.008
3	C1-C2-C3-C4 39°; C3-C4-C5-O6 119°; C4-C5-O6-H18 -57°; C1-C2-C7-C8 -174°	0.013
4	C1-C2-C3-C4 161°; C3-C4-C5-O6 -1°; C4-C5-O6-H18 178°; C1-C2-C7-C8 152°	0.036
5	C1-C2-C3-C4 41°; C3-C4-C5-O6 1°; C4-C5-O6-H18 -180°; C1-C2-C7-C8 -174°	0.036

### C=C(/C=C\CO)c1ccco1

conformer	shape	relative energy (eV)
1	C1-C2-C3-C4 46°; C3-C4-C5-O6 135°; C4-C5-O6-H18 -63°; C1-C2-C7-C8 -172°	0.000
2	C1-C2-C3-C4 156°; C3-C4-C5-O6 110°; C4-C5-O6-H18 -61°; C1-C2-C7-C8 -40°	0.032
3	C1-C2-C3-C4 43°; C3-C4-C5-O6 144°; C4-C5-O6-H18 177°; C1-C2-C7-C8 -172°	0.033
4	C1-C2-C3-C4 -58°; C3-C4-C5-O6 114°; C4-C5-O6-H18 -57°; C1-C2-C7-C8 173°	0.037

### C[C@@H](CP(C)C)[C@@]12CCN[C@@H]1OCC2

conformer	shape	relative energy (eV)
1	C1-C2-C3-P4 -80°; C2-C3-P4-C5 180°; C1-C2-C7-C8 60°	0.000
2	C1-C2-C3-P4 -72°; C2-C3-P4-C5 -79°; C1-C2-C7-C8 -62°	0.003
3	C1-C2-C3-P4 -59°; C2-C3-P4-C5 96°; C1-C2-C7-C8 -60°	0.020
4	C1-C2-C3-P4 -73°; C2-C3-P4-C5 -79°; C1-C2-C7-C8 -55°	0.041
5	C1-C2-C3-P4 -82°; C2-C3-P4-C5 -80°; C1-C2-C7-C8 65°	0.048

### C1CC[C@@]23CCSCC[C@@H]2C[C@@H]3C1

conformer	shape	relative energy (eV)
1	C5 on C4 axial; C10 on C4 equatorial; C11 on C12 equatorial	0.000
2	C5 on C4 axial; C10 on C4 equatorial; C11 on C12 equatorial	0.053
3	differs in other angles	0.209